**Enthalpies of isomers, computed (isolated molecules, 298.15 K, from a machine-learned potential, ±0.4 kcal/mol)**

C5H11NOS:

| isomer | ΔH relative to the lowest isomer listed (kcal/mol) |
| --- | --- |
| CS[C@@H](C)CC(N)=O | 0.0 |
| CCC(=O)NCSC | 5.2 |
| CSCN(C)C(C)=O | 11.2 |
| CSCC(=O)N(C)C | 14.4 |
| CSC/C(O)=C/CN | 26.8 |
| CN(C)C/C(O)=C/S | 35.2 |
| CCCC(=N)[S@@](C)=O | 36.5 |
| C/N=C(/COC)SC | 41.0 |
| CN[C@@]1(S)C[C@H]1CO | 42.7 |
| CSC[C@@H](N)[C@H]1CO1 | 45.5 |
| COC/C=N/CSC | 46.8 |
| CCC/N=C/[S@@](C)=O | 48.6 |

C8H9FN2O:

| isomer | ΔH relative to the lowest isomer listed (kcal/mol) |
| --- | --- |
| Nc1cccc(NC(=O)CF)c1 | 0.0 |
| CC(=O)Cc1ccnc(CF)n1 | 16.7 |
| N/C(Cc1ccc(F)cc1)=N\O | 37.1 |
| NCc1cc(F)ccc1/C=N/O | 49.8 |

C14H18N4O3:

| isomer | ΔH relative to the lowest isomer listed (kcal/mol) |
| --- | --- |
| NC(=O)c1ncnc(OC(=O)[C@@H]2CCC[C@@H]3CCC[C@H]32)n1 | 0.0 |
| NC(=O)c1ncnc(OC(=O)[C@@H]2CCC[C@@H]3CCC[C@@H]32)n1 | 0.3 |
| NC(=O)c1ncnc(OC(=O)[C@@H]2CCC[C@H]3CCC[C@H]32)n1 | 1.5 |
| NC(=O)c1ncnc(OC(=O)[C@@H]2CCC[C@H]3CCC[C@@H]32)n1 | 1.6 |